# Isomers, calculated (gas phase, 298.15 K)

## C16H20N2OS (±0.9 kcal/mol)

isomer,ΔH relative to the lowest isomer listed (kcal/mol)
CC(=O)N[C@@H](Sc1ccc2[nH]ccc2c1)C1CCCC1,0.0
CC[C@@H]1c2nc(Cc3cccnc3)sc2CC[C@H]1CO,14.2
c1cc2nc(C[C@@H]3CCC[C@@H]4SCCC[C@@H]34)cnc2o1,16.1
CC(C)(C)C[C@@H](c1ncon1)c1cccc2c1CCS2,31.0
C(#C[C@@H]1CS[C@@H]2OCCCCC[C@@H]2C1)c1cnccn1,72.1

## C8H16BrClOSSi (±0.2 kcal/mol)

isomer,ΔH relative to the lowest isomer listed (kcal/mol)
CCOC[Si@@](C)(CS)[C@@H]1C[C@@]1(Cl)Br,0.0
CCOC[Si@@](C)(CS)[C@@H]1C[C@]1(Cl)Br,0.5
CCOC[Si@@](C)(CS)[C@H]1C[C@@]1(Cl)Br,0.5
CCOC[Si@@](C)(CS)[C@H]1C[C@]1(Cl)Br,1.1

## C12H14F3N3O4 (±0.3 kcal/mol)

isomer,ΔH relative to the lowest isomer listed (kcal/mol)
C[C@@]12CO[C@@H]1[C@H]([C@@H](N)C(F)(F)F)[C@@H](OC(=O)c1cnno1)C2,0.0
C[C@@]12CO[C@@H]1[C@H]([C@@H](N)C(F)(F)F)[C@H](OC(=O)c1cnno1)C2,0.7
C[C@@]12CO[C@@H]1[C@@H]([C@@H](N)C(F)(F)F)[C@H](OC(=O)c1cnno1)C2,3.1
C[C@@]12CO[C@@H]1[C@@H]([C@H](N)C(F)(F)F)[C@@H](OC(=O)c1cnno1)C2,3.6

## C5H7F2NO3 (±0.5 kcal/mol)

isomer,ΔH relative to the lowest isomer listed (kcal/mol)
CC(=O)CN(C(=O)O)C(F)F,0.0
O=CN(CC(=O)O)CC(F)F,4.8
NCC(=O)OC(=O)CC(F)F,11.5
N=C(CC(=O)O)OCC(F)F,12.1
O=C(O)[C@@H]1CN[C@@H](C(F)F)O1,18.6
CC(=O)O/C(CC(F)F)=N\O,46.3
COC(=O)C/C(=N\O)C(F)F,52.2
CC(=O)OC[C@@H](N=O)C(F)F,67.2
O=CC[C@@H](CC(F)F)[N+](=O)[O-],83.4

## C4H10N2 (±0.3 kcal/mol)

isomer,ΔH relative to the lowest isomer listed (kcal/mol)
NC[C@@H]1C[C@H]1N,0.0
NC[C@@H]1CCN1,2.1
CN(C)[C@@H]1CN1,13.4
CN(C)N1CC1,32.0

## C9H9NO3 (±0.6 kcal/mol)

isomer,ΔH relative to the lowest isomer listed (kcal/mol)
C[C@@H]1C(=O)NC(=O)[C@H]1c1ccco1,0.0
NCc1cccc(C(=O)O)c1C=O,5.2
O=C(O)C[C@@H]1O[C@@H]1c1ccncc1,25.2
CC(=O)O[C@@H]1O[C@H]1c1ccncc1,31.8
CC(=O)/C=N/C(=O)Cc1ccco1,37.3
COC(=O)/C(=N\O)c1ccccc1,46.1
O=C/C(COc1ccccc1)=N/O,65.4
CC(=O)c1c(C)cccc1[N+](=O)[O-],71.3

## C8H9NOS (±0.2 kcal/mol)

isomer,ΔH relative to the lowest isomer listed (kcal/mol)
c1nc2c(s1)C[C@@H]1CCO[C@H]21,0.0
c1nc2c(s1)C[C@@H]1CCO[C@@H]21,16.7

## C11H21N3O (±0.2 kcal/mol)

isomer,ΔH relative to the lowest isomer listed (kcal/mol)
CC[C@@H]1CC[C@@](C#N)([C@H](N)N(C)C)CO1,0.0
CC[C@@H]1CC[C@@](C#N)([C@@H](N)N(C)C)CO1,0.1
CC[C@@H]1CC[C@](C#N)([C@@H](N)N(C)C)CO1,3.4
CC[C@@H]1CC[C@](C#N)([C@H](N)N(C)C)CO1,3.9